**Geometry and vibrations of CC(=O)c1cccc([C@@H](Sc2cccc(S)c2)C(=O)O)c1, C16H14O3S2, calculated (isolated molecules, Å, at the energy minimum)**

35
CC(=O)c1cccc([C@@H](Sc2cccc(S)c2)C(=O)O)c1 C16H14O3S2
C -1.981 -0.755 -0.021
C 2.314 -2.183 -1.189
H -1.585 2.354 -3.986
H -2.659 2.939 1.509
C 1.224 -1.783 -1.954
C -2.320 0.477 0.534
H 0.414 1.064 -0.325
C 2.720 -1.418 -0.105
H 2.842 -3.092 -1.441
H -1.287 -0.087 3.716
O -0.939 2.056 -1.831
H 1.805 2.519 0.865
H -0.748 -2.284 2.736
C -2.060 0.722 1.881
H 0.711 1.643 1.924
C -1.189 -1.516 2.117
C 2.484 0.551 1.397
H 0.899 -2.390 -2.790
C -1.422 -1.759 0.769
H -2.755 1.242 -0.092
C 2.038 -0.243 0.209
C -0.690 -0.280 -2.454
H 2.231 2.294 2.579
O -1.359 1.417 -3.933
C 1.764 1.836 1.714
O 3.404 0.158 2.086
H -0.626 -0.748 -3.434
S -2.223 -1.050 -1.749
C -0.983 1.186 -2.662
H 3.558 -1.711 0.510
S -2.416 2.273 2.642
C -1.493 -0.279 2.672
H -1.156 -2.705 0.320
C 0.951 0.160 -0.564
C 0.533 -0.610 -1.650

Frequencies (harmonic, cm-1): 17, 34, 40, 46, 56, 68, 93, 108, 139, 145, 165, 188, 194, 205, 222, 245, 296, 322, 340, 352, 367, 400, 425, 429, 444, 472, 504, 548, 579, 601, 609, 628, 673, 679, 694, 702, 710, 740, 795, 797, 802, 830, 892, 914, 922, 939, 941, 948, 963, 972, 994, 1008, 1014, 1017, 1046, 1101, 1107, 1113, 1121, 1150, 1152, 1184, 1188, 1203, 1215, 1279, 1292, 1317, 1332, 1335, 1350, 1396, 1418, 1436, 1468, 1478, 1486, 1498, 1523, 1610, 1619, 1632, 1650, 1744, 1803, 2714, 3043, 3102, 3113, 3164, 3174, 3181, 3196, 3197, 3205, 3211, 3212, 3235, 3764
Zero-point energy: 164.4 kcal/mol
Entropy at 298.15 K (vibrations below 60 cm^-1 counted as 60): 617.0 J/(mol K)
Rotational constants (GHz): 0.286, 0.276, 0.196